**Computed bond dissociation enthalpies (gas phase, 298.15 K, ±0.5 kcal/mol)**

COC(=O)CC=NCS

bond  radicals formed                             bond dissociation enthalpy (kcal/mol)
C-O   [CH3] (methyl radical) + [O]C(=O)CC=NCS     88.9
C-O   C[O] (methoxy radical) + O=[C]CC=NCS        100.7
C-C   CO[C]=O + [CH2]C=NCS                        81.5
C-C   [CH2]C(=O)OC + [CH]=NCS                     86.6
C-N   COC(=O)CC=[N] + [CH2]S                      69.1
C-S   [CH2]N=CCC(=O)OC + [SH] (sulfanyl radical)  62.7
C-H   [CH2]OC(=O)CC=NCS + [H] (hydrogen atom)     99.7
C-H   COC(=O)[CH]C=NCS + [H] (hydrogen atom)      85.8
C-H   COC(=O)C[C]=NCS + [H] (hydrogen atom)       99.1
C-H   COC(=O)CC=N[CH]S + [H] (hydrogen atom)      82.4
S-H   COC(=O)CC=NC[S] + [H] (hydrogen atom)       87.4

COC(=O)CC=NCSC

bond  radicals formed                           bond dissociation enthalpy (kcal/mol)
C-O   [CH3] (methyl radical) + CSCN=CCC([O])=O  88.7
C-O   C[O] (methoxy radical) + CSCN=CC[C]=O     100.6
C-C   CO[C]=O + [CH2]C=NCSC                     81.5
C-C   [CH2]C(=O)OC + [CH]=NCSC                  86.5
C-N   COC(=O)CC=[N] + [CH2]SC                   68.2
C-S   [CH2]N=CCC(=O)OC + C[S]                   61.4
C-S   COC(=O)CC=NC[S] + [CH3] (methyl radical)  74.5
C-H   [CH2]OC(=O)CC=NCSC + [H] (hydrogen atom)  99.7
C-H   COC(=O)[CH]C=NCSC + [H] (hydrogen atom)   86.6
C-H   COC(=O)C[C]=NCSC + [H] (hydrogen atom)    99.2
C-H   COC(=O)CC=N[CH]SC + [H] (hydrogen atom)   81.1
C-H   [CH2]SCN=CCC(=O)OC + [H] (hydrogen atom)  94.6

COC(=O)CC=NC[N+](=O)[O-]

bond  radicals formed                                     bond dissociation enthalpy (kcal/mol)
C-O   [CH3] (methyl radical) + [O]C(=O)CC=NC[N+](=O)[O-]  89.8
C-O   C[O] (methoxy radical) + O=[C]CC=NC[N+](=O)[O-]     101.3
C-C   CO[C]=O + [CH2]C=NC[N+](=O)[O-]                     82.4
C-C   [CH2]C(=O)OC + [CH]=NC[N+](=O)[O-]                  88.0
C-N   COC(=O)CC=[N] + [CH2][N+](=O)[O-]                   74.3
C-H   [CH2]OC(=O)CC=NC[N+](=O)[O-] + [H] (hydrogen atom)  100.0
C-H   COC(=O)[CH]C=NC[N+](=O)[O-] + [H] (hydrogen atom)   87.3
C-H   COC(=O)C[C]=NC[N+](=O)[O-] + [H] (hydrogen atom)    99.9
C-H   COC(=O)CC=N[CH][N+](=O)[O-] + [H] (hydrogen atom)   87.0
C-N   [CH2]N=CCC(=O)OC + O=[N+][O-]                       47.8

COC(=O)CN=CCBr

bond  radicals formed                           bond dissociation enthalpy (kcal/mol)
C-O   [CH3] (methyl radical) + [O]C(=O)CN=CCBr  88.6
C-O   C[O] (methoxy radical) + O=[C]CN=CCBr     100.2
C-C   CO[C]=O + [CH2]N=CCBr                     78.6
C-N   [CH2]C(=O)OC + [N]=CCBr                   70.8
C-C   [CH]=NCC(=O)OC + [CH2]Br                  90.0
C-Br  [CH2]C=NCC(=O)OC + [Br] (bromine atom)    59.1
C-H   [CH2]OC(=O)CN=CCBr + [H] (hydrogen atom)  99.8
C-H   COC(=O)[CH]N=CCBr + [H] (hydrogen atom)   84.3
C-H   COC(=O)CN=[C]CBr + [H] (hydrogen atom)    99.5
C-H   COC(=O)CN=C[CH]Br + [H] (hydrogen atom)   89.0

COC(=O)CN=CCC(=O)O

bond  radicals formed                               bond dissociation enthalpy (kcal/mol)
C-O   [CH3] (methyl radical) + [O]C(=O)CN=CCC(=O)O  88.8
C-O   C[O] (methoxy radical) + O=[C]CN=CCC(=O)O     100.6
C-C   CO[C]=O + [CH2]N=CCC(=O)O                     80.5
C-N   [CH2]C(=O)OC + [N]=CCC(=O)O                   70.7
C-C   [CH]=NCC(=O)OC + [CH2]C(=O)O                  87.1
C-C   [CH2]C=NCC(=O)OC + O=[C]O                     81.9
C-O   COC(=O)CN=CC[C]=O + [OH] (hydroxyl radical)   110.1
C-H   [CH2]OC(=O)CN=CCC(=O)O + [H] (hydrogen atom)  100.1
C-H   COC(=O)[CH]N=CCC(=O)O + [H] (hydrogen atom)   85.9
C-H   COC(=O)CN=[C]CC(=O)O + [H] (hydrogen atom)    98.8
C-H   COC(=O)CN=C[CH]C(=O)O + [H] (hydrogen atom)   86.6
O-H   COC(=O)CN=CCC([O])=O + [H] (hydrogen atom)    111.1

COC(=O)CN=CCC(C)(C)C

bond  radicals formed                                   bond dissociation enthalpy (kcal/mol)
C-O   [CH3] (methyl radical) + CC(C)(C)CC=NCC([O])=O    88.0
C-O   C[O] (methoxy radical) + CC(C)(C)CC=NC[C]=O       100.0
C-C   CO[C]=O + [CH2]N=CCC(C)(C)C                       80.4
C-N   [CH2]C(=O)OC + CC(C)(C)CC=[N]                     69.5
C-C   [CH]=NCC(=O)OC + [CH2]C(C)(C)C                    92.1
C-C   [CH2]C=NCC(=O)OC + C[C](C)C (tert-butyl radical)  76.8
C-C   COC(=O)CN=CC[C](C)C + [CH3] (methyl radical)      87.3
C-H   [CH2]OC(=O)CN=CCC(C)(C)C + [H] (hydrogen atom)    99.6
C-H   COC(=O)[CH]N=CCC(C)(C)C + [H] (hydrogen atom)     84.2
C-H   COC(=O)CN=[C]CC(C)(C)C + [H] (hydrogen atom)      96.7
C-H   COC(=O)CN=C[CH]C(C)(C)C + [H] (hydrogen atom)     89.8
C-H   [CH2]C(C)(C)CC=NCC(=O)OC + [H] (hydrogen atom)    102.6

COC(=O)CN=CCC(F)(F)F

bond  radicals formed                                 bond dissociation enthalpy (kcal/mol)
C-O   [CH3] (methyl radical) + [O]C(=O)CN=CCC(F)(F)F  88.7
C-O   C[O] (methoxy radical) + O=[C]CN=CCC(F)(F)F     100.3
C-C   CO[C]=O + [CH2]N=CCC(F)(F)F                     79.5
C-N   [CH2]C(=O)OC + [N]=CCC(F)(F)F                   70.6
C-C   [CH]=NCC(=O)OC + [CH2]C(F)(F)F                  92.7
C-C   [CH2]C=NCC(=O)OC + F[C](F)F                     89.0
C-F   COC(=O)CN=CC[C](F)F + [F] (fluorine atom)       127.7
C-H   [CH2]OC(=O)CN=CCC(F)(F)F + [H] (hydrogen atom)  99.8
C-H   COC(=O)[CH]N=CCC(F)(F)F + [H] (hydrogen atom)   84.9
C-H   COC(=O)CN=[C]CC(F)(F)F + [H] (hydrogen atom)    98.4
C-H   COC(=O)CN=C[CH]C(F)(F)F + [H] (hydrogen atom)   93.1

COC(=O)CN=CCC=O

bond  radicals formed                             bond dissociation enthalpy (kcal/mol)
C-O   [CH3] (methyl radical) + [O]C(=O)CN=CCC=O   88.2
C-O   C[O] (methoxy radical) + O=[C]CN=CCC=O      100.0
C-C   CO[C]=O + [CH2]N=CCC=O                      79.9
C-N   [CH2]C(=O)OC + [N]=CCC=O                    69.9
C-C   [CH]=NCC(=O)OC + [CH2]C=O                   83.3
C-C   [CH2]C=NCC(=O)OC + [CH]=O (formyl radical)  72.0
C-H   [CH2]OC(=O)CN=CCC=O + [H] (hydrogen atom)   99.6
C-H   COC(=O)[CH]N=CCC=O + [H] (hydrogen atom)    86.1
C-H   COC(=O)CN=[C]CC=O + [H] (hydrogen atom)     97.2
C-H   COC(=O)CN=C[CH]C=O + [H] (hydrogen atom)    85.0
C-H   COC(=O)CN=CC[C]=O + [H] (hydrogen atom)     89.5